Electron affinities of radicals, computed (gas phase, 298.15 K, ±2 kJ/mol):

radical: anion, electron affinity (kJ/mol)
[CH2]C(=O)Oc1cc[nH]n1: [CH2-]C(=O)Oc1cc[nH]n1, 197.9
CC(=O)OC1=N[N]C=C1: CC(=O)Oc1cc[n-]n1, 305.9
CC(C)c1ncccc1[S]: CC(C)c1ncccc1[S-], 254.1
[CH2]C(=O)C=CC#N: [CH2-]C(=O)C=CC#N, 268.7